Computed conformers (gas phase, atoms numbered as in the SMILES, hydrogens last, ±0.1 kcal/mol):

C/C=C/c1cc(CCOC)nc([N+](=O)[O-])c1F:

{"conformer": "1", "shape": "C2-C3-C4-C5 15°; C5-C6-C7-C8 95°; C6-C7-C8-O9 -65°; C7-C8-O9-C10 176°; N11-C12-N13-O14 127°", "energy_above_the_lowest_kcal_per_mol": 0.00}
{"conformer": "2", "shape": "C2-C3-C4-C5 6°; C5-C6-C7-C8 93°; C6-C7-C8-O9 -65°; C7-C8-O9-C10 178°; N11-C12-N13-O14 130°", "energy_above_the_lowest_kcal_per_mol": 0.01}
{"conformer": "3", "shape": "C2-C3-C4-C5 -16°; C5-C6-C7-C8 -90°; C6-C7-C8-O9 65°; C7-C8-O9-C10 -177°; N11-C12-N13-O14 50°", "energy_above_the_lowest_kcal_per_mol": 0.03}
{"conformer": "4", "shape": "C2-C3-C4-C5 175°; C5-C6-C7-C8 90°; C6-C7-C8-O9 -65°; C7-C8-O9-C10 177°; N11-C12-N13-O14 55°", "energy_above_the_lowest_kcal_per_mol": 0.25}
{"conformer": "5", "shape": "C2-C3-C4-C5 179°; C5-C6-C7-C8 90°; C6-C7-C8-O9 -65°; C7-C8-O9-C10 178°; N11-C12-N13-O14 -54°", "energy_above_the_lowest_kcal_per_mol": 0.29}

C/C=C\c1cc(CCOC)nc([N+](=O)[O-])c1F:

{"conformer": "1", "shape": "C2-C3-C4-C5 40°; C5-C6-C7-C8 -83°; C6-C7-C8-O9 64°; C7-C8-O9-C10 -177°; N11-C12-N13-O14 -49°", "energy_above_the_lowest_kcal_per_mol": 0.00}
{"conformer": "2", "shape": "C2-C3-C4-C5 42°; C5-C6-C7-C8 -88°; C6-C7-C8-O9 64°; C7-C8-O9-C10 -177°; N11-C12-N13-O14 -130°", "energy_above_the_lowest_kcal_per_mol": 0.12}
{"conformer": "3", "shape": "C2-C3-C4-C5 42°; C5-C6-C7-C8 94°; C6-C7-C8-O9 -65°; C7-C8-O9-C10 177°; N11-C12-N13-O14 49°", "energy_above_the_lowest_kcal_per_mol": 0.64}
{"conformer": "4", "shape": "C2-C3-C4-C5 39°; C5-C6-C7-C8 89°; C6-C7-C8-O9 -65°; C7-C8-O9-C10 177°; N11-C12-N13-O14 48°", "energy_above_the_lowest_kcal_per_mol": 0.68}
{"conformer": "5", "shape": "C2-C3-C4-C5 -38°; C5-C6-C7-C8 -82°; C6-C7-C8-O9 66°; C7-C8-O9-C10 -178°; N11-C12-N13-O14 49°", "energy_above_the_lowest_kcal_per_mol": 0.70}

C[C@@H](O)/C=C/c1ccc(C(F)(F)F)cc1:

{"conformer": "1", "shape": "C1-C2-O3-H20 175°; C1-C2-C4-C5 123°; C4-C5-C6-C7 -7°; C8-C9-C10-F11 74°", "energy_above_the_lowest_kcal_per_mol": 0.00}
{"conformer": "2", "shape": "C1-C2-O3-H20 56°; C1-C2-C4-C5 -131°; C4-C5-C6-C7 164°; C8-C9-C10-F11 80°", "energy_above_the_lowest_kcal_per_mol": 0.78}
{"conformer": "3", "shape": "C1-C2-O3-H20 68°; C1-C2-C4-C5 2°; C4-C5-C6-C7 14°; C8-C9-C10-F11 97°", "energy_above_the_lowest_kcal_per_mol": 1.20}
{"conformer": "4", "shape": "C1-C2-O3-H20 -51°; C1-C2-C4-C5 113°; C4-C5-C6-C7 13°; C8-C9-C10-F11 97°", "energy_above_the_lowest_kcal_per_mol": 1.38}
{"conformer": "5", "shape": "C1-C2-O3-H20 54°; C1-C2-C4-C5 120°; C4-C5-C6-C7 15°; C8-C9-C10-F11 100°", "energy_above_the_lowest_kcal_per_mol": 1.73}

C=C[C@@H]([SiH3])O/C=C\c1ccc(C)cc1:

{"conformer": "1", "shape": "C1-C2-C3-Si4 -109°; C2-C3-O5-C6 76°; C3-O5-C6-C7 -175°; C6-C7-C8-C9 -177°", "energy_above_the_lowest_kcal_per_mol": 0.00}
{"conformer": "2", "shape": "C1-C2-C3-Si4 107°; C2-C3-O5-C6 68°; C3-O5-C6-C7 177°; C6-C7-C8-C9 2°", "energy_above_the_lowest_kcal_per_mol": 0.77}
{"conformer": "3", "shape": "C1-C2-C3-Si4 106°; C2-C3-O5-C6 68°; C3-O5-C6-C7 -176°; C6-C7-C8-C9 -1°", "energy_above_the_lowest_kcal_per_mol": 0.77}
{"conformer": "4", "shape": "C1-C2-C3-Si4 107°; C2-C3-O5-C6 67°; C3-O5-C6-C7 175°; C6-C7-C8-C9 0°", "energy_above_the_lowest_kcal_per_mol": 0.79}
{"conformer": "5", "shape": "C1-C2-C3-Si4 107°; C2-C3-O5-C6 72°; C3-O5-C6-C7 -175°; C6-C7-C8-C9 -178°", "energy_above_the_lowest_kcal_per_mol": 0.82}

Nc1ncnn1C#CB(O)OC(F)(F)F:

{"conformer": "1", "shape": "H16-N1-C2-N3 -19°; C8-B9-O10-H19 177°; C8-B9-O11-C12 175°; B9-O11-C12-F13 56°", "energy_above_the_lowest_kcal_per_mol": 0.00}
{"conformer": "2", "shape": "H16-N1-C2-N3 -160°; C8-B9-O10-H19 177°; C8-B9-O11-C12 174°; B9-O11-C12-F13 175°", "energy_above_the_lowest_kcal_per_mol": 0.10}

C=Cc1cc(NS(=O)(=O)c2nc(C)n[nH]2)nc(C(C)=O)n1:

{"conformer": "1", "shape": "C1-C2-C3-C4 -180°; C4-C5-N6-S7 170°; C5-N6-S7-O8 -179°; N6-S7-C10-N11 97°; N16-C17-C18-C19 174°; hydrogen bond N15-H···O20 2.07 Å", "energy_above_the_lowest_kcal_per_mol": 0.00}
{"conformer": "2", "shape": "C1-C2-C3-C4 11°; C4-C5-N6-S7 -173°; C5-N6-S7-O8 -179°; N6-S7-C10-N11 -96°; N16-C17-C18-C19 -173°; hydrogen bond N15-H···O20 2.07 Å", "energy_above_the_lowest_kcal_per_mol": 1.12}
{"conformer": "3", "shape": "C1-C2-C3-C4 9°; C4-C5-N6-S7 173°; C5-N6-S7-O8 -49°; N6-S7-C10-N11 96°; N16-C17-C18-C19 173°; hydrogen bond N15-H···O20 2.08 Å", "energy_above_the_lowest_kcal_per_mol": 1.12}
{"conformer": "4", "shape": "C1-C2-C3-C4 179°; C4-C5-N6-S7 -12°; C5-N6-S7-O8 179°; N6-S7-C10-N11 68°; N16-C17-C18-C19 177°", "energy_above_the_lowest_kcal_per_mol": 2.28}
{"conformer": "5", "shape": "C1-C2-C3-C4 14°; C4-C5-N6-S7 3°; C5-N6-S7-O8 175°; N6-S7-C10-N11 74°; N16-C17-C18-C19 172°", "energy_above_the_lowest_kcal_per_mol": 2.93}